# Computed proton affinities (isolated molecules, 298.15 K, from a machine-learned potential, ±0.6 kcal/mol)

## Cc1ccc2c(C(N)=O)c[nH]c2c1

ion formed: atom; proton affinity (kcal/mol)
Cc1ccc2c(C(N)=[OH+])c[nH]c2c1: O; 222.3

## Cc1ccc2c(CN)c[nH]c2c1

Cc1ccc2c(C[NH3+])c[nH]c2c1: N; 227.1